Calculated geometry and vibrations (isolated molecules, Å, at the energy minimum)

O=CC[C@H](O)Cl, C3H5ClO2

11
O=CC[C@H](O)Cl C3H5ClO2
O -1.680 -0.558 -0.806
C -1.377 0.395 -0.126
C 0.036 0.741 0.260
C 1.011 -0.418 0.149
O 1.023 -1.017 -1.086
Cl 0.611 -1.609 1.470
H -2.156 1.092 0.224
H 0.362 1.537 -0.419
H 0.044 1.154 1.268
H 2.023 -0.101 0.374
H 0.103 -1.217 -1.308

Frequencies (harmonic, cm-1): 100, 122, 232, 334, 372, 455, 616, 649, 743, 850, 871, 992, 1044, 1155, 1236, 1286, 1313, 1398, 1427, 1446, 1484, 1770, 2968, 3031, 3108, 3141, 3702
Zero-point energy: 2.222 eV
Entropy at 298.15 K (vibrations below 60 cm^-1 counted as 60): 336.8 J/(mol K)
Rotational constants (GHz): 4.147, 2.170, 1.968

COC(=O)[C@H](O)Cl, C3H5ClO3

12
COC(=O)[C@H](O)Cl C3H5ClO3
C 1.827 0.927 -0.429
O 0.621 0.230 -0.782
C -0.212 0.028 0.226
O -0.062 0.420 1.356
C -1.428 -0.788 -0.176
O -2.447 -0.605 0.711
Cl -0.852 -2.508 -0.224
H 1.588 1.914 -0.046
H 2.369 0.365 0.326
H 2.399 0.994 -1.346
H -1.763 -0.569 -1.183
H -2.040 -0.408 1.566

Frequencies (harmonic, cm-1): 75, 115, 150, 210, 249, 332, 360, 479, 500, 643, 744, 813, 928, 1025, 1148, 1186, 1219, 1251, 1290, 1353, 1466, 1493, 1499, 1507, 1800, 3073, 3159, 3160, 3193, 3727
Zero-point energy: 2.365 eV
Entropy at 298.15 K (vibrations below 60 cm^-1 counted as 60): 365.6 J/(mol K)
Rotational constants (GHz): 3.489, 1.539, 1.217

COC[C@H](O)Cl, C3H7ClO2

13
COC[C@H](O)Cl C3H7ClO2
C -1.041 -0.119 -1.666
O -0.011 -0.336 -0.727
C -0.238 0.349 0.479
C 0.904 -0.003 1.409
O 2.125 0.134 0.793
Cl 0.662 -1.694 2.024
H -1.992 -0.508 -1.295
H -0.765 -0.648 -2.573
H -1.153 0.946 -1.887
H -1.195 0.067 0.924
H -0.223 1.432 0.309
H 0.898 0.620 2.297
H 2.030 -0.241 -0.091

Frequencies (harmonic, cm-1): 66, 114, 197, 224, 319, 376, 403, 511, 646, 700, 927, 1017, 1059, 1142, 1180, 1189, 1234, 1257, 1295, 1330, 1415, 1464, 1483, 1502, 1508, 1523, 2994, 3007, 3061, 3070, 3144, 3151, 3768
Zero-point energy: 2.869 eV
Entropy at 298.15 K (vibrations below 60 cm^-1 counted as 60): 353.7 J/(mol K)
Rotational constants (GHz): 4.733, 1.742, 1.467

CP(C)[C@H](O)Cl, C3H8ClOP

14
CP(C)[C@H](O)Cl C3H8ClOP
C -0.725 -1.062 1.239
P 0.632 -0.570 0.111
C -0.243 -0.706 -1.498
C 0.522 1.275 0.278
O 1.358 1.923 -0.615
Cl 0.924 1.713 1.990
H -0.423 -0.905 2.271
H -0.921 -2.124 1.095
H -1.642 -0.505 1.042
H 0.374 -0.283 -2.287
H -1.208 -0.198 -1.485
H -0.405 -1.761 -1.720
H -0.482 1.661 0.111
H 2.239 1.542 -0.531

Frequencies (harmonic, cm-1): 76, 150, 176, 190, 219, 254, 283, 318, 413, 450, 657, 693, 731, 778, 834, 884, 931, 972, 1100, 1196, 1248, 1319, 1333, 1421, 1466, 1467, 1476, 1482, 3030, 3033, 3102, 3117, 3118, 3138, 3147, 3786
Zero-point energy: 2.975 eV
Entropy at 298.15 K (vibrations below 60 cm^-1 counted as 60): 377.0 J/(mol K)
Rotational constants (GHz): 3.247, 1.717, 1.236

C[S@](=O)[C@H](O)Cl, C2H5ClO2S

11
C[S@](=O)[C@H](O)Cl C2H5ClO2S
C 1.102 -1.014 -0.155
S 0.364 0.382 -1.001
O 1.034 1.592 -0.436
C -1.233 0.449 -0.058
O -0.952 0.906 1.204
Cl -2.030 -1.122 -0.005
H 2.154 -0.983 -0.428
H 0.646 -1.938 -0.500
H 0.979 -0.885 0.917
H -1.883 1.115 -0.625
H -0.179 1.496 1.087

Frequencies (harmonic, cm-1): 82, 189, 210, 259, 299, 328, 392, 538, 587, 655, 722, 804, 956, 970, 1068, 1149, 1220, 1326, 1338, 1403, 1458, 1464, 3057, 3072, 3164, 3174, 3523
Zero-point energy: 2.071 eV
Entropy at 298.15 K (vibrations below 60 cm^-1 counted as 60): 352.1 J/(mol K)
Rotational constants (GHz): 3.899, 1.761, 1.473

C[S@](=O)[C@@H](O)Cl, C2H5ClO2S

11
C[S@](=O)[C@@H](O)Cl C2H5ClO2S
C -1.108 -1.053 -0.293
S -0.850 0.677 0.114
O -0.588 1.370 -1.179
C 0.887 0.439 0.734
O 1.690 0.373 -0.354
Cl 1.241 1.845 1.792
H -0.280 -1.394 -0.910
H -2.043 -1.109 -0.843
H -1.183 -1.627 0.629
H 0.975 -0.451 1.348
H 1.257 0.930 -1.037

Frequencies (harmonic, cm-1): 81, 183, 216, 252, 291, 349, 404, 548, 651, 654, 702, 763, 952, 969, 1084, 1146, 1200, 1282, 1332, 1457, 1471, 1476, 3046, 3140, 3153, 3165, 3478
Zero-point energy: 2.073 eV
Entropy at 298.15 K (vibrations below 60 cm^-1 counted as 60): 352.1 J/(mol K)
Rotational constants (GHz): 4.018, 1.565, 1.510